Electron affinities of radicals (computed, gas phase, 298.15 K, from a machine-learned potential, ±2 kJ/mol):

radical,anion,electron affinity (kJ/mol)
CO[CH]C(=O)C(=O)NC(C)=O,CO[CH-]C(=O)C(=O)NC(C)=O,235.4
COCC(=O)C(=O)[N]C(C)=O,COCC(=O)C(=O)[N-]C(C)=O,361.9
[CH2]C(=O)NC(=O)C(=O)COC,[CH2-]C(=O)NC(=O)C(=O)COC,250.7
CO[CH]C(=O)C=O,CO[CH-]C(=O)C=O,198.7
COc1ccc(C(=O)C(=O)[CH]C(=O)O)cc1,COc1ccc(C(=O)C(=O)[CH-]C(=O)O)cc1,317.8
COc1ccc(C(=O)C(=O)CC([O])=O)cc1,COc1ccc(C(=O)C(=O)CC(=O)[O-])cc1,398.6
CP(C)C(=O)C(=O)[C]1CCC1,CP(C)C(=O)C(=O)[C-]1CCC1,215.7
[CH2]S(=O)(=O)C(=O)C(=O)Cl,[CH2-]S(=O)(=O)C(=O)C(=O)Cl,328.1